Calculated positions (Å), relaxed positions (Å), forces (eV/Å, ±0.009) and work on the way back, half of force times distance (eV), a distorted molecule. Atoms in the order of the SMILES, hydrogens last

O=C=NCC1CCC1

atom x y z x0 y0 z0 Fx Fy Fz work
O1 -3.41 1.63 2.11 -3.34 1.64 2.09 6.97 -1.02 -4.17 0.28
C2 -2.30 1.39 1.44 -2.38 1.34 1.49 -9.47 1.25 5.66 0.49
N3 -1.41 0.85 0.88 -1.42 0.91 0.90 1.59 0.16 -1.19 -0.02
C4 -0.31 1.45 0.20 -0.29 1.47 0.20 2.37 0.52 0.32 0.03
C5 0.54 0.39 -0.48 0.59 0.38 -0.36 2.41 0.46 3.59 0.27
C6 1.18 -0.68 0.51 1.10 -0.74 0.57 -7.00 -1.80 -0.42 0.32
C7 1.00 -1.74 -0.62 0.93 -1.73 -0.60 -7.57 1.75 4.18 0.32
C8 -0.05 -0.72 -1.27 -0.04 -0.72 -1.25 0.97 -0.75 -2.34 -0.02
H9 0.29 2.15 0.93 0.29 2.09 0.89 -0.89 -1.65 -1.29 0.08
H10 -0.56 2.08 -0.63 -0.65 2.11 -0.61 -1.18 0.81 -0.35 0.06
H11 1.42 0.87 -0.89 1.43 0.85 -0.88 -0.06 0.27 -0.80 -0.01
H12 2.05 -0.58 0.96 2.09 -0.62 1.01 3.91 0.74 1.81 0.11
H13 0.34 -0.97 1.33 0.38 -0.93 1.36 1.98 0.94 -1.60 0.03
H14 0.62 -2.71 -0.37 0.54 -2.72 -0.37 -0.05 -0.17 0.21 0.00
H15 1.79 -1.80 -1.11 1.85 -1.83 -1.17 7.07 -0.63 -4.88 0.37
H16 -1.05 -0.86 -0.89 -1.07 -0.91 -0.94 -0.28 -0.49 -0.45 0.03
H17 0.06 -0.58 -2.41 0.00 -0.59 -2.33 -0.78 -0.41 1.73 0.09

Sum of the work: 2.44 eV. Energy above the relaxed shape: 2.46 eV